Calculated conformers (isolated molecules, atoms numbered as in the SMILES, hydrogens last, ±0.4 kJ/mol)

Cc1nccnc1/N=C(\NN)[C@@]1(B(O)O)CCNc2cnccc21:

conformer  shape                                                                                                                                                                   ΔE (kJ/mol)
1          N6-C7-N8-C9 -3°; N8-C9-N10-N11 -178°; C9-N10-N11-H31 -103°; N8-C9-C12-B13 -11°; C9-C12-B13-O14 -173°; hydrogen bond N10-H···N6 1.81 Å; hydrogen bond O15-H···N8 1.71 Å  0.00
2          N6-C7-N8-C9 104°; N8-C9-N10-N11 -8°; C9-N10-N11-H31 -105°; N8-C9-C12-B13 -25°; C9-C12-B13-O14 -74°                                                                      49.78

Cc1nccnc1Nc1ccc2cnccc2c1:

conformer  shape                                ΔE (kJ/mol)
1          N6-C7-N8-C9 -4°; C7-N8-C9-C10 -175°  0.00
2          N6-C7-N8-C9 -2°; C7-N8-C9-C10 4°     4.33
3          N6-C7-N8-C9 126°; C7-N8-C9-C10 173°  7.36
4          N6-C7-N8-C9 -128°; C7-N8-C9-C10 12°  10.87

Cc1nccnc1S(=O)(=O)N[C@@H]1S[C@@]1(C)F:

conformer  shape                                                       ΔE (kJ/mol)
1          N6-C7-S8-O9 -102°; C7-S8-N11-C12 70°; S8-N11-C12-S13 168°   0.00
2          N6-C7-S8-O9 110°; C7-S8-N11-C12 -69°; S8-N11-C12-S13 -154°  5.13

Cc1nccnc1S(=O)(=O)N[C@@H]1S[C@]1(C)F:

conformer  shape                                                       ΔE (kJ/mol)
1          N6-C7-S8-O9 129°; C7-S8-N11-C12 -71°; S8-N11-C12-S13 -156°  0.00
2          N6-C7-S8-O9 82°; C7-S8-N11-C12 -99°; S8-N11-C12-S13 150°    9.84
3          N6-C7-S8-O9 -145°; C7-S8-N11-C12 94°; S8-N11-C12-S13 165°   9.86
4          N6-C7-S8-O9 -150°; C7-S8-N11-C12 95°; S8-N11-C12-S13 167°   9.94

Cc1nccnc1Sc1cnnc([C@@H](CO)CCO)n1:

conformer  shape                                                                                                                                                                      ΔE (kJ/mol)
1          N6-C7-S8-C9 101°; C7-S8-C9-C10 179°; N12-C13-C14-C15 153°; C13-C14-C15-O16 63°; C14-C15-O16-H30 -58°; hydrogen bond O16-H···N20 1.98 Å; hydrogen bond O19-H···O16 1.83 Å   0.00
2          N6-C7-S8-C9 105°; C7-S8-C9-C10 -178°; N12-C13-C14-C15 -31°; C13-C14-C15-O16 73°; C14-C15-O16-H30 -59°; hydrogen bond O16-H···N12 2.09 Å; hydrogen bond O19-H···O16 1.91 Å  2.79
3          N6-C7-S8-C9 111°; C7-S8-C9-C10 177°; N12-C13-C14-C15 179°; C13-C14-C15-O16 -180°; C14-C15-O16-H30 179°                                                                     12.12
4          N6-C7-S8-C9 113°; C7-S8-C9-C10 -23°; N12-C13-C14-C15 -39°; C13-C14-C15-O16 73°; C14-C15-O16-H30 -58°; hydrogen bond O16-H···N12 2.08 Å; hydrogen bond O19-H···N20 2.09 Å   12.17
5          N6-C7-S8-C9 -102°; C7-S8-C9-C10 159°; N12-C13-C14-C15 58°; C13-C14-C15-O16 64°; C14-C15-O16-H30 72°; hydrogen bond O19-H···N3 2.20 Å                                       12.78

Cc1ncn([C@@H](C)C(=O)[C@@H]2[C@@H](CO)CS[C@@H]2S(C)(=O)=O)n1:

conformer  shape                                                                                                                                  ΔE (kJ/mol)
1          C4-N5-C6-C7 136°; N5-C6-C8-O9 167°; C6-C8-C10-C11 -168°; C10-C11-C12-O13 53°; C11-C12-O13-H34 -180°                                    0.00
2          C4-N5-C6-C7 -50°; N5-C6-C8-O9 -137°; C6-C8-C10-C11 -170°; C10-C11-C12-O13 -51°; C11-C12-O13-H34 -49°; hydrogen bond O13-H···O9 2.27 Å  4.26
3          C4-N5-C6-C7 -44°; N5-C6-C8-O9 -133°; C6-C8-C10-C11 -174°; C10-C11-C12-O13 53°; C11-C12-O13-H34 179°                                    7.69
4          C4-N5-C6-C7 -43°; N5-C6-C8-O9 -126°; C6-C8-C10-C11 -175°; C10-C11-C12-O13 -179°; C11-C12-O13-H34 69°                                   10.22
5          C4-N5-C6-C7 -42°; N5-C6-C8-O9 -126°; C6-C8-C10-C11 -177°; C10-C11-C12-O13 -91°; C11-C12-O13-H34 44°; hydrogen bond O13-H···O9 1.89 Å   11.75